Proton affinities, calculated (gas phase, 298.15 K, ±2 kJ/mol)

CSCOCN(C)C:

ion formed	atom	proton affinity (kJ/mol)
CSCOC[NH+](C)C	N	967
C[SH+]COCN(C)C	S	851

CSCOCNC(C)=O:

ion formed	atom	proton affinity (kJ/mol)
CSCOCNC(C)=[OH+]	O	901
C[SH+]COCNC(C)=O	S	859